## Reaction enthalpies from bond strengths, computed (isolated molecules, 298.15 K, bond dissociation enthalpies in kJ/mol, ±2 kJ/mol)

OCc1ccc(CO)o1 + ClCl (chlorine) -> Cl (hydrogen chloride) + OCc1ccc(C(O)Cl)o1
Broken: H-C in OCc1ccc(CO)o1 338.6, Cl-Cl in ClCl (chlorine) 242.0
Formed: H-Cl in Cl (hydrogen chloride) 431.1, C-Cl in OCc1ccc(C(O)Cl)o1 282.1
ΔH = 580.6 - 713.2 = -132.6 kJ/mol

CS(=O)CCC(F)(F)F + BrBr (bromine) -> CS(=O)CBr + FC(F)(F)CBr
Broken: C-C in CS(=O)CCC(F)(F)F 386.0, Br-Br in BrBr (bromine) 192.5
Formed: C-Br in CS(=O)CBr 285.2, C-Br in FC(F)(F)CBr 288.2
ΔH = 578.5 - 573.4 = 5.1 kJ/mol